**Tautomeric equilibria (computed, gas phase, 298.15 K, ±0.6 kcal/mol)**

tautomer A: tautomer B; ΔH (A to B) (kcal/mol); ΔG (A to B) (kcal/mol)
- CC(=O)NN1CCC(C2CC2)CC1=O: CC(=O)NN1CCC(C2CC2)C=C1O; 22.1; 22.6
- CC(=O)NN1CCC(C2CC2)CC1=O: CC(O)=NN1CCC(C2CC2)C=C1O; 27.5; 28.5
- CC(=O)NN1CCC(C2CC2)CC1=O: C=C(O)NN1CCC(C2CC2)CC1=O; 23.1; 23.6
- CC(=O)NN1CCC(C2CC2)CC1=O: C=C(O)NN1CCC(C2CC2)C=C1O; 43.1; 44.2
- CC(=O)NN1CCC(C=O)CC1=O: C=C(O)NN1CCC(=CO)C=C1O; 44.8; 46.1
- CC(=O)NN1CCC(C=O)CC1=O: CC(=O)NN1CCC(=CO)C=C1O; 24.2; 24.7
- CC(=O)NN1CCC(C=O)CC1=O: C=C(O)NN1CCC(C=O)C=C1O; 43.2; 44.4
- CC(=O)NN1CCC(C=O)CC1=O: CC(O)=NN1CCC(C=O)C=C1O; 25.4; 26.5
- CC(=O)NN1CCC(Cc2ccccc2)CC1=O: C=C(O)NN1CCC(Cc2ccccc2)CC1=O; 22.7; 23.9
- CC(=O)NN1CCC(Cc2ccccc2)CC1=O: C=C(O)NN1CCC(Cc2ccccc2)C=C1O; 43.0; 44.5
- CC(=O)NN1CCC(Cc2ccccc2)CC1=O: CC(O)=NN1CCC(Cc2ccccc2)C=C1O; 27.1; 28.1
- CC(=O)NN1CCC(Cc2ccccc2)CC1=O: CC(O)=NN1CCC(Cc2ccccc2)CC1=O; 4.8; 6.2
- CC(=O)NN1CCC(N(C)C)CC1=O: CC(=O)NN1CCC(N(C)C)C=C1O; 22.1; 22.7
- CC(=O)NN1CCC(N(C)C)CC1=O: CC(O)=NN1CCC(N(C)C)CC1=O; 4.8; 6.2
- CC(=O)NN1CCC(N(C)C)CC1=O: C=C(O)NN1CCC(N(C)C)CC1=O; 21.9; 22.9
- CC(=O)NN1CCC(N(C)C)CC1=O: C=C(O)NN1CCC(N(C)C)C=C1O; 41.4; 42.7